## Conformers, computed (gas phase, atoms numbered as in the SMILES, hydrogens last, ±0.1 kcal/mol)

### CP(C)[C@@H]1CN[C@H]2CCCC[C@H]21

conformer: shape | energy above the lowest (kcal/mol)
- 1: C1-P2-C4-C5 -67°; N6 on C7 axial; C4 on C12 equatorial | 0.00
- 2: C1-P2-C4-C5 179°; N6 on C7 axial; C4 on C12 equatorial | 1.09
- 3: C1-P2-C4-C5 54°; N6 on C7 axial; C4 on C12 equatorial | 1.54
- 4: C1-P2-C4-C5 -171° | 2.79
- 5: C1-P2-C4-C5 -170° | 3.66

### CP(C)[C@@H]1CN[C@H]2CCCN[C@@]21C

- 1: C1-P2-C4-C5 -60°; N6 on C7 equatorial; C13 on C12 axial; C4 on C12 equatorial | 0.00
- 2: C1-P2-C4-C5 49°; N6 on C7 equatorial; C13 on C12 axial; C4 on C12 equatorial | 0.88
- 3: C1-P2-C4-C5 -73°; N6 on C7 equatorial; C13 on C12 axial; C4 on C12 equatorial | 2.83
- 4: C1-P2-C4-C5 -63° | 3.87
- 5: C1-P2-C4-C5 -177°; N6 on C7 equatorial; C13 on C12 axial; C4 on C12 equatorial | 5.02

### CP(C)[C@@H]1CN[C@@H]2N[C@@H]2C1

- 1: C1-P2-C4-C5 -174° | 0.00
- 2: C1-P2-C4-C5 70° | 0.81
- 3: C1-P2-C4-C5 -73° | 1.93
- 4: C1-P2-C4-C5 41° | 2.98

### CP(C)[C@@H]1CN[C@H]2N[C@H]2C1

- 1: C1-P2-C4-C5 -175° | 0.00
- 2: C1-P2-C4-C5 41° | 0.91
- 3: C1-P2-C4-C5 93° | 1.24
- 4: C1-P2-C4-C5 -175° | 2.19
- 5: C1-P2-C4-C5 -62° | 3.18

### CP(C)[C@@H]1CNC[C@@H]1/C=C/[C@@H]1CCc2cc3ccnnc3cc21

- 1: C1-P2-C4-C5 -170°; C7-C8-C9-C10 131°; C9-C10-C11-C12 3° | 0.00
- 2: C1-P2-C4-C5 -71°; C7-C8-C9-C10 128°; C9-C10-C11-C12 121° | 0.80
- 3: C1-P2-C4-C5 -177°; C7-C8-C9-C10 -21°; C9-C10-C11-C12 108° | 0.83
- 4: C1-P2-C4-C5 -77°; C7-C8-C9-C10 -13°; C9-C10-C11-C12 107° | 1.44

### CP(C)[C@@H]1CNC[C@@H]1/C=C/[C@H]1CCc2cc3ccnnc3cc21

- 1: C1-P2-C4-C5 -71°; C7-C8-C9-C10 129°; C9-C10-C11-C12 130° | 0.00
- 2: C1-P2-C4-C5 -64°; C7-C8-C9-C10 126°; C9-C10-C11-C12 134° | 0.65
- 3: C1-P2-C4-C5 -68°; C7-C8-C9-C10 118°; C9-C10-C11-C12 -2° | 2.47
- 4: C1-P2-C4-C5 -69°; C7-C8-C9-C10 4°; C9-C10-C11-C12 127° | 3.20
- 5: C1-P2-C4-C5 -60°; C7-C8-C9-C10 132°; C9-C10-C11-C12 -107° | 3.35